Conformers, calculated (gas phase, atoms numbered as in the SMILES, hydrogens last, ±0.1 kcal/mol)

CS/C=C\C=C\c1ccccc1

conformer: shape | energy above the lowest (kcal/mol)
1: C1-S2-C3-C4 157°; C3-C4-C5-C6 176°; C5-C6-C7-C8 2° | 0.00
2: C1-S2-C3-C4 -174°; C3-C4-C5-C6 -180°; C5-C6-C7-C8 3° | 0.06
3: C1-S2-C3-C4 171°; C3-C4-C5-C6 12°; C5-C6-C7-C8 -177° | 2.45

CS/C=C/C=C\c1ccncc1

1: C1-S2-C3-C4 -156°; C3-C4-C5-C6 175°; C5-C6-C7-C8 143° | 0.00
2: C1-S2-C3-C4 -169°; C3-C4-C5-C6 175°; C5-C6-C7-C8 144° | 0.03
3: C1-S2-C3-C4 161°; C3-C4-C5-C6 36°; C5-C6-C7-C8 49° | 3.58

CS/C=C\C=C/c1ccncc1

1: C1-S2-C3-C4 161°; C3-C4-C5-C6 169°; C5-C6-C7-C8 146° | 0.00
2: C1-S2-C3-C4 -179°; C3-C4-C5-C6 180°; C5-C6-C7-C8 89° | 2.08

C[Si](C)(C)/C=C/C=C\Br

1: C1-Si2-C5-C6 179°; C5-C6-C7-C8 -180° | 0.00
2: C1-Si2-C5-C6 123°; C5-C6-C7-C8 -8° | 3.17

C[Si](C)(C)/C=C\C=C/Br

1: C1-Si2-C5-C6 61°; C5-C6-C7-C8 180° | 0.00
2: C1-Si2-C5-C6 116°; C5-C6-C7-C8 -67° | 4.29

C[Si](C)(C)/C=C/C=C/C(F)F

1: C1-Si2-C5-C6 0°; C5-C6-C7-C8 -180°; C7-C8-C9-F10 -121° | 0.00
2: C1-Si2-C5-C6 -179°; C5-C6-C7-C8 180°; C7-C8-C9-F10 121° | 1.17
3: C1-Si2-C5-C6 120°; C5-C6-C7-C8 31°; C7-C8-C9-F10 -7° | 3.59
4: C1-Si2-C5-C6 126°; C5-C6-C7-C8 33°; C7-C8-C9-F10 -3° | 3.65